## Computed enthalpies of isomers (isolated molecules, 298.15 K)

### C16H28NOPS3 (±1.3 kJ/mol)

isomer: relative enthalpy (kJ/mol)
CP(C)C1(SCCC(=O)[C@@]23CSCC[C@@H]2NCS3)CCCC1: 8
CP(C)C1(SCCC(=O)[C@@]23CSCC[C@H]2NCS3)CCCC1: 0

### C12H20N2O (±3 kJ/mol)

O=C(NC1CCC1)[C@@]12CCCC[C@@H]1NC2: 145
C[C@@H](CCC[C@H]1CCCO1)c1cc[nH]n1: 111
CC(C)(C)C[C@@](N)(O)c1ccc(N)cc1: 0